A distorted molecule, calculated forces (kJ/mol/nm, ±9) and positions (nm). Atoms in the order of the SMILES, hydrogens last

**C#C/C=C\[C@@H](O)C(F)F**

Energy above the relaxed shape: 661.5 kJ/mol

Forces:
C1 -21986 -9265 -4460
C2 2202 1397 -149
C3 8698 1057 -8802
C4 -4427 1301 7331
C5 -7369 -5412 -1565
O6 545 -7718 -6906
C7 -2421 -5084 -2345
F8 1555 -5 -2
F9 -2603 1108 1997
H10 16442 5782 4598
H11 378 1221 3904
H12 -826 -260 -56
H13 6023 6770 -29
H14 412 6590 6095
H15 3377 2520 390

Positions:
C1 0.2806 0.1088 -0.1373
C2 0.1698 0.0417 -0.1371
C3 0.0352 -0.0396 -0.1576
C4 -0.0686 -0.0459 -0.0925
C5 -0.0691 0.0237 0.0539
O6 -0.2029 0.0800 0.0781
C7 -0.0394 -0.0675 0.1673
F8 -0.0632 -0.0119 0.2857
F9 0.0946 -0.1198 0.1340
H10 0.3566 0.1340 -0.1147
H11 0.0305 -0.0866 -0.2829
H12 -0.1522 -0.1026 -0.1229
H13 -0.0113 0.0949 0.0634
H14 -0.2043 0.1423 0.1346
H15 -0.1383 -0.1689 0.1578